Electron affinities of radicals (calculated, isolated molecules, 298.15 K, from a machine-learned potential, ±2 kJ/mol)

| radical | anion | electron affinity (kJ/mol) |
| --- | --- | --- |
| CCC1=C[N]C=C1 | CCc1cc[n-]c1 | 202 |
| C=CCCC[C](Cl)C(N)=O | C=CCCC[C-](Cl)C(N)=O | 179 |
| C=CCCCC(Cl)C([NH])=O | C=CCCCC(Cl)C([NH-])=O | 311 |
| [CH2]C(=O)c1cc(C(C)(C)C)n[nH]1 | [CH2-]C(=O)c1cc(C(C)(C)C)n[nH]1 | 229 |
| [CH2]S(=O)C(CC1CC1)(OC)OC | [CH2-]S(=O)C(CC1CC1)(OC)OC | 163 |
| CN(C)C1CCCCC1[O] | CN(C)C1CCCCC1[O-] | 186 |
| [C]#CC1(C)CCCCC1 | [C-]#CC1(C)CCCCC1 | 288 |
| [O]C1CCN(F)C1 | [O-]C1CCN(F)C1 | 216 |
| [CH2]C(=O)c1cnccc1C(N)=O | [CH2-]C(=O)c1cnccc1C(N)=O | 287 |
| CC(=O)c1cnccc1C([NH])=O | CC(=O)c1cnccc1C([NH-])=O | 358 |